# Calculated heats of reaction (gas phase, 298.15 K, machine-learned potential, ±0.8 kcal/mol)

| reaction | reaction enthalpy (kcal/mol) | Gibbs energy of reaction (kcal/mol) |
| --- | --- | --- |
| C=C(C)COP(=O)(O)OP(=O)(O)O + O = CC(C)(O)COP(=O)(O)OP(=O)(O)O | -15.6 | -3.5 |
| C=C(C)COP(=O)(O)OP(=O)(O)O + Br = CC(C)(Br)COP(=O)(O)OP(=O)(O)O | -18.8 | -7.1 |
| C=C(C)COP(=O)(O)OP(=O)(O)O + BrBr = CC(Br)(CBr)COP(=O)(O)OP(=O)(O)O | -29.1 | -16.3 |
| C=C(C)COP(=O)(O)OP(=O)(O)O + [H][H] = CC(C)COP(=O)(O)OP(=O)(O)O | -29.9 | -21.1 |
| C=CCCOP(=O)(O)OP(=O)(O)O + ClCl = C=CC(Cl)COP(=O)(O)OP(=O)(O)O + Cl | -27.3 | -26.1 |
| C=CCCOP(=O)(O)OP(=O)(O)O + BrBr = O=P(O)(O)OP(=O)(O)OCCC(Br)CBr | -28.1 | -15.3 |
| C=CCCOP(=O)(O)OP(=O)(O)O + C=CC=C = O=P(O)(O)OP(=O)(O)OCCC1CC=CCC1 | -39.2 | -23.8 |
| C=CCCOP(=O)(O)OP(=O)(O)O + [H][H] = CCCCOP(=O)(O)OP(=O)(O)O | -28.7 | -20.1 |
| CC#CCOP(=O)(O)OP(=O)(O)O + O = CC#CCO + O=P(O)(O)OP(=O)(O)O | 2.9 | 0.8 |
| CC#CCOP(=O)(O)OP(=O)(O)O + C = C#CCOP(=O)(O)OP(=O)(O)O + CC | 8.9 | 8.5 |
| CC#CCOP(=O)(O)OP(=O)(O)O + C = C#CC + CCOP(=O)(O)OP(=O)(O)O | 2.4 | 1.1 |
| CC(=O)CCOP(=O)(O)OP(=O)(O)O + O = CC(=O)CCO + O=P(O)(O)OP(=O)(O)O | 2.3 | 0.7 |
| CC(=O)CCOP(=O)(O)OP(=O)(O)O + CN = CN=C(C)CCOP(=O)(O)OP(=O)(O)O + O | -5.5 | -3.8 |
| CC(=O)CCOP(=O)(O)OP(=O)(O)O + [H][H] = CC(O)CCOP(=O)(O)OP(=O)(O)O | -11.3 | -1.7 |
| CC(=O)CCOP(=O)(O)OP(=O)(O)O + ClCl = CC(=O)C(Cl)COP(=O)(O)OP(=O)(O)O + Cl | -23.9 | -23.4 |